Reaction enthalpies from bond strengths (computed, gas phase, 298.15 K, bond dissociation enthalpies in kJ/mol, ±2 kJ/mol)

C=CC(O)CO + CCl (chloromethane) → C=CC(O)C(C)O + Cl (hydrogen chloride): ΔH -49.6 kJ/mol
  broken: C-H in C=CC(O)CO 399.1, C-Cl in CCl (chloromethane) 349.7
  formed: C-C in C=CC(O)C(C)O 367.3, H-Cl in Cl (hydrogen chloride) 431.1

CN(C)C(C=O)c1ccccc1 + ClCl (chlorine) → Clc1ccccc1 (chlorobenzene) + CN(C)C(Cl)C=O: ΔH -99.4 kJ/mol
  broken: C-C in CN(C)C(C=O)c1ccccc1 329.1, Cl-Cl in ClCl (chlorine) 242.0
  formed: C-Cl in Clc1ccccc1 (chlorobenzene) 405.4, C-Cl in CN(C)C(Cl)C=O 265.1